Relaxed molecules, calculated positions (Å). Atoms in no particular order

Positions:
N1 1.264 -1.570 3.068
C2 -0.601 -0.024 0.171
H3 0.520 -1.143 -2.814
H4 -0.664 0.891 -3.574
H5 -3.364 2.890 -0.692
H6 -1.794 1.723 0.472
O7 -1.903 2.539 -2.126
H8 -1.851 3.809 -0.487
C9 -2.556 3.404 -1.215
C10 0.023 -0.508 -2.092
C11 1.581 -2.238 0.747
C12 -1.275 1.120 -0.255
O13 3.312 -1.117 1.981
C14 -1.284 1.452 -1.606
H15 -2.965 4.212 -1.811
O16 1.871 -2.340 3.794
C17 1.955 -1.197 1.750
C18 0.075 -0.843 -0.731
H19 1.584 -0.209 1.499
C20 -0.634 0.624 -2.527
H21 -0.639 -0.289 1.218
H22 2.060 -3.198 0.897
H23 3.586 -1.936 2.409
O24 0.152 -1.120 3.277
H25 0.737 -2.883 -1.024
C26 0.808 -2.051 -0.332

Bonds of each atom but hydrogen, with their lengths:
N1: O16 1.220, C17 1.534, O24 1.218
C2: C12 1.394, C18 1.393, H21 1.081
O7: C9 1.416, C14 1.355
C9: H5 1.091, O7 1.416, H8 1.091, H15 1.084
C10: H3 1.082, C18 1.403, C20 1.379
C11: C17 1.493, H22 1.083, C26 1.340
C12: C2 1.394, H6 1.078, C14 1.391
O13: C17 1.379, H23 0.964
C14: O7 1.355, C12 1.391, C20 1.399
O16: N1 1.220
C17: N1 1.534, C11 1.493, O13 1.379, H19 1.085
C18: C2 1.393, C10 1.403, C26 1.468
C20: H4 1.081, C10 1.379, C14 1.399
O24: N1 1.218
C26: C11 1.340, C18 1.468, H25 1.084

Double bonds: N1=O16, C11=C26
Aromatic bonds: C2:C12, C2:C18, C10:C18, C10:C20, C12:C14, C14:C20

C17 [C@H]: H19, O13, N1 anticlockwise seen from C11
C26=C11 Z: C18 and C17 on the same side

SMILES: COc1ccc(/C=C\[C@H](O)[N+](=O)[O-])cc1

Atoms in the order of the SMILES: C9, O7, C14, C12, C2, C18, C26, C11, C17, O13, N1, O16, O24, C10, C20

Positions:
C1 -1.547 1.550 1.106
C2 -1.044 -0.737 2.035
H3 0.777 1.350 -3.891
C4 0.063 1.373 2.872
C5 0.578 0.354 -3.518
C6 0.048 -2.149 -2.644
H7 1.896 0.549 -1.840
H8 -2.259 1.088 0.433
C9 -0.535 -1.608 -3.785
C10 -0.488 -1.419 0.782
H11 -1.895 3.523 0.345
N12 -0.287 -0.375 -4.232
H13 -0.701 -2.490 0.833
H14 1.535 -1.580 1.489
H15 -0.559 -1.153 2.921
H16 1.218 -0.136 0.548
H17 -2.109 -0.962 2.119
H18 -1.015 -1.038 -0.097
C19 0.272 2.748 2.826
H20 2.648 -1.747 -0.678
C21 -0.846 0.755 2.016
H22 0.613 0.769 3.584
H23 -1.235 -2.192 -4.366
C24 1.209 -0.099 -2.368
H25 1.398 -2.977 -0.564
H26 -0.271 4.595 1.875
C27 1.568 -1.901 -0.636
H28 0.980 3.207 3.501
C29 -1.342 2.924 1.054
C30 -0.429 3.527 1.914
H31 -0.200 -3.157 -2.338
C32 0.945 -1.387 -1.904
C33 1.009 -1.206 0.607

Bonds of each atom but hydrogen, with their lengths:
C1: H8 1.083, C21 1.397, C29 1.390
C2: C10 1.531, H15 1.092, H17 1.092, C21 1.505
C4: C19 1.392, C21 1.393, H22 1.084
C5: H3 1.082, N12 1.338, C24 1.388
C6: C9 1.391, H31 1.082, C32 1.390
C9: C6 1.391, N12 1.335, H23 1.081
C10: C2 1.531, H13 1.093, H18 1.093, C33 1.522
N12: C5 1.338, C9 1.335
C19: C4 1.392, H28 1.081, C30 1.389
C21: C1 1.397, C2 1.505, C4 1.393
C24: C5 1.388, H7 1.082, C32 1.394
C27: H20 1.092, H25 1.092, C32 1.503, C33 1.530
C29: C1 1.390, H11 1.080, C30 1.392
C30: C19 1.389, H26 1.080, C29 1.392
C32: C6 1.390, C24 1.394, C27 1.503
C33: C10 1.522, H14 1.093, H16 1.092, C27 1.530

Aromatic bonds: C1:C21, C1:C29, C4:C19, C4:C21, C5:N12, C5:C24, C6:C9, C6:C32, C9:N12, C19:C30, C24:C32, C29:C30

SMILES: c1ccc(CCCCc2ccncc2)cc1

Atoms in the order of the SMILES: C30, C19, C4, C21, C2, C10, C33, C27, C32, C6, C9, N12, C5, C24, C1, C29